Bonds broken and formed, calculated (isolated molecules, 298.15 K, bond dissociation enthalpies in kJ/mol, ±2 kJ/mol)

CSCC(=O)CP(C)C + Cl -> CSCC(=O)CCl + CPC; broken C-P in CSCC(=O)CP(C)C 287, Cl-H in Cl 431; formed C-Cl in CSCC(=O)CCl 317, P-H in CPC 335; ΔH 718 - 652 = 66 kJ/mol